# Tautomers, computed (gas phase, 298.15 K, ±0.3 kcal/mol)

tautomer A	tautomer B	ΔH (A to B) (kcal/mol)	ΔG (A to B) (kcal/mol)	B at equilibrium (%)
O=C1OCCC1F	OC1=C(F)CCO1	27.9	27.4	<1